Bond strengths, computed (isolated molecules, 298.15 K, some bonds left out, ±2 kJ/mol)

COC(C)(C)CCl

bond: radicals formed | bond dissociation enthalpy (kJ/mol)
C-C: CO[C](C)CCl + methyl radical, [CH3] | 343
C-O: methoxy radical, C[O] + C[C](C)CCl | 345
C-O: methyl radical, [CH3] + CC(C)([O])CCl | 346
C-C: CO[C](C)C + [CH2]Cl | 351
C-Cl: [CH2]C(C)(C)OC + chlorine atom, [Cl] | 355
C-H: [CH2]OC(C)(C)CCl + hydrogen atom, [H] | 401
C-H: COC(C)(C)[CH]Cl + hydrogen atom, [H] | 410
C-H: [CH2]C(C)(CCl)OC + hydrogen atom, [H] | 428

N#Cc1ccnc(CO)c1

C-H: N#Cc1ccnc([CH]O)c1 + hydrogen atom, [H] | 329
C-O: [CH2]c1cc(C#N)ccn1 + hydroxyl radical, [OH] | 351
C-C: N#Cc1c[c]ncc1 + [CH2]O | 410
O-H: N#Cc1ccnc(C[O])c1 + hydrogen atom, [H] | 444
C-H: N#Cc1c[c]nc(CO)c1 + hydrogen atom, [H] | 456
C-H: N#Cc1[c]c(CO)ncc1 + hydrogen atom, [H] | 481
C-H: N#Cc1[c]cnc(CO)c1 + hydrogen atom, [H] | 485
C-C: [C]#N + OCc1c[c]ccn1 | 546

CC(=O)Nc1ccc2cc(CN)oc2c1

C-N: [CH2]c1cc2ccc(NC(C)=O)cc2o1 + amino radical, [NH2] | 291
C-H: CC(=O)Nc1ccc2cc([CH]N)oc2c1 + hydrogen atom, [H] | 334
C-N: acetyl radical, C[C]=O + [NH]c1ccc2cc(CN)oc2c1 | 339
C-C: methyl radical, [CH3] + NCc1cc2ccc(N[C]=O)cc2o1 | 368
N-H: CC(=O)[N]c1ccc2cc(CN)oc2c1 + hydrogen atom, [H] | 394
C-H: [CH2]C(=O)Nc1ccc2cc(CN)oc2c1 + hydrogen atom, [H] | 418
N-H: CC(=O)Nc1ccc2cc(C[NH])oc2c1 + hydrogen atom, [H] | 423
C-C: CC(=O)Nc1ccc2c[c]oc2c1 + [CH2]N | 440
C-N: CC([NH])=O + NCc1cc2cc[c]cc2o1 | 460
C-H: CC(=O)Nc1[c]cc2cc(CN)oc2c1 + hydrogen atom, [H] | 475
C-H: CC(=O)Nc1c[c]c2cc(CN)oc2c1 + hydrogen atom, [H] | 475
C-H: CC(=O)Nc1[c]c2oc(CN)cc2cc1 + hydrogen atom, [H] | 483
C-H: CC(=O)Nc1ccc2[c]c(CN)oc2c1 + hydrogen atom, [H] | 502

CC(=O)Nc1cnc(N(C)C)cn1

C-N: C[N]c1cnc(NC(C)=O)cn1 + methyl radical, [CH3] | 297
C-N: acetyl radical, C[C]=O + CN(C)c1cnc([NH])cn1 | 338
C-C: methyl radical, [CH3] + CN(C)c1cnc(N[C]=O)cn1 | 371
C-H: [CH2]N(C)c1cnc(NC(C)=O)cn1 + hydrogen atom, [H] | 380
C-N: CC(=O)Nc1cn[c]cn1 + C[N]C | 402
N-H: CC(=O)[N]c1cnc(N(C)C)cn1 + hydrogen atom, [H] | 405
C-H: [CH2]C(=O)Nc1cnc(N(C)C)cn1 + hydrogen atom, [H] | 409
C-H: CC(=O)Nc1cnc(N(C)C)[c]n1 + hydrogen atom, [H] | 439
C-H: CC(=O)Nc1[c]nc(N(C)C)cn1 + hydrogen atom, [H] | 455
C-N: CC([NH])=O + CN(C)c1cn[c]cn1 | 461

CC(=O)C1CCCC(N(C)C)O1

C-N: C[N]C1CCCC(C(C)=O)O1 + methyl radical, [CH3] | 336
C-C: acetyl radical, C[C]=O + CN(C)C1CCC[CH]O1 | 336
C-N: CC(=O)C1CCC[CH]O1 + C[N]C | 342
C-C: methyl radical, [CH3] + CN(C)C1CCCC([C]=O)O1 | 360
C-H: CC(=O)C1CCC[C](N(C)C)O1 + hydrogen atom, [H] | 391
C-H: [CH2]N(C)C1CCCC(C(C)=O)O1 + hydrogen atom, [H] | 392
C-H: [CH2]C(=O)C1CCCC(N(C)C)O1 + hydrogen atom, [H] | 400
C-H: CC(=O)C1C[CH]CC(N(C)C)O1 + hydrogen atom, [H] | 415
C-H: CC(=O)C1CC[CH]C(N(C)C)O1 + hydrogen atom, [H] | 417
C-H: CC(=O)C1[CH]CCC(N(C)C)O1 + hydrogen atom, [H] | 420

Sc1ccc(Cc2ccccc2)nc1

S-H: [S]c1ccc(Cc2ccccc2)nc1 + hydrogen atom, [H] | 333
C-H: Sc1ccc([CH]c2ccccc2)nc1 + hydrogen atom, [H] | 349
C-C: Sc1cc[c]nc1 + benzyl radical, [CH2]c1ccccc1 | 368
C-S: sulfanyl radical, [SH] + [c]1ccc(Cc2ccccc2)nc1 | 369
C-C: [CH2]c1ccc(S)cn1 + phenyl radical, [c]1ccccc1 | 380
C-H: Sc1[c]nc(Cc2ccccc2)cc1 + hydrogen atom, [H] | 448
C-H: Sc1ccc(Cc2c[c]ccc2)nc1 + hydrogen atom, [H] | 471
C-H: Sc1[c]cc(Cc2ccccc2)nc1 + hydrogen atom, [H] | 471
C-H: Sc1ccc(Cc2[c]cccc2)nc1 + hydrogen atom, [H] | 471
C-H: Sc1c[c]c(Cc2ccccc2)nc1 + hydrogen atom, [H] | 472
C-H: Sc1ccc(Cc2cc[c]cc2)nc1 + hydrogen atom, [H] | 472

CC(C)c1cocc1S

S-H: CC(C)c1cocc1[S] + hydrogen atom, [H] | 319
C-C: methyl radical, [CH3] + C[CH]c1cocc1S | 321
C-H: C[C](C)c1cocc1S + hydrogen atom, [H] | 370
C-S: CC(C)c1[c]coc1 + sulfanyl radical, [SH] | 391
C-H: [CH2]C(C)c1cocc1S + hydrogen atom, [H] | 422
C-C: isopropyl radical, C[CH]C + Sc1[c]coc1 | 456
C-H: CC(C)c1[c]occ1S + hydrogen atom, [H] | 495
C-H: CC(C)c1co[c]c1S + hydrogen atom, [H] | 503

CC(C)(C)C(C)(C)CC(=O)O

C-C: tert-butyl radical, C[C](C)C + C[C](C)CC(=O)O | 325
C-C: C[C](C)C(C)(C)C + [CH2]C(=O)O | 334
C-C: C[C](CC(=O)O)C(C)(C)C + methyl radical, [CH3] | 350
C-C: methyl radical, [CH3] + C[C](C)C(C)(C)CC(=O)O | 352
C-C: [CH2]C(C)(C)C(C)(C)C + O=[C]O | 383
C-H: CC(C)(C)C(C)(C)[CH]C(=O)O + hydrogen atom, [H] | 394
C-H: [CH2]C(C)(CC(=O)O)C(C)(C)C + hydrogen atom, [H] | 425
C-H: [CH2]C(C)(C)C(C)(C)CC(=O)O + hydrogen atom, [H] | 425
O-H: CC(C)(C)C(C)(C)CC([O])=O + hydrogen atom, [H] | 454
C-O: CC(C)(C)C(C)(C)C[C]=O + hydroxyl radical, [OH] | 454